Tautomers (computed, isolated molecules, 298.15 K, machine-learned potential, ±1.9 kJ/mol):

tautomer A: tautomer B | ΔH (A to B) (kJ/mol) | ΔG (A to B) (kJ/mol)
- COC(=O)c1ccc(O)s1: COC(=O)C1=CCC(=O)S1 | -8 | -9
- COC(=O)c1ccc(O)s1: COC(=O)C1C=CC(=O)S1 | -6 | -6
- COC(=O)c1ccc(O)s1: COC(O)=C1C=CC(=O)S1 | 60 | 59